## Conformers (calculated, isolated molecules, atoms numbered as in the SMILES, hydrogens last, ±0.004 eV)

### CN(c1ccc(NN)c2nc(C#N)[nH]c12)[C@H]1CCCS[C@@H]1Cl

conformer,shape,energy above the lowest (eV)
1,C1-N2-C3-C4 -43°; C5-C6-N7-N8 -23°; C6-N7-N8-H29 -36°; C1-N2-C16-C17 84°; N2 on C16 equatorial; Cl22 on C21 equatorial,0.000
2,C1-N2-C3-C4 -112°; C5-C6-N7-N8 22°; C6-N7-N8-H29 95°; C1-N2-C16-C17 152°; N2 on C16 equatorial; Cl22 on C21 equatorial,0.098
3,C1-N2-C3-C4 -19°; C5-C6-N7-N8 -25°; C6-N7-N8-H29 148°; C1-N2-C16-C17 -79°; N2 on C16 equatorial; Cl22 on C21 equatorial,0.119
4,C1-N2-C3-C4 145°; C5-C6-N7-N8 -25°; C6-N7-N8-H29 -35°; C1-N2-C16-C17 -75°; N2 on C16 equatorial; Cl22 on C21 equatorial,0.148
5,C1-N2-C3-C4 135°; C5-C6-N7-N8 -22°; C6-N7-N8-H29 -36°; C1-N2-C16-C17 85°; N2 on C16 equatorial; Cl22 on C21 equatorial,0.162

### COC(=O)/C=C/N(C)CCl

conformer,shape,energy above the lowest (eV)
1,C1-O2-C3-O4 1°; O2-C3-C5-C6 179°; C5-C6-N7-C8 8°; C6-N7-C9-Cl10 -83°,0.000
2,C1-O2-C3-O4 0°; O2-C3-C5-C6 0°; C5-C6-N7-C8 -8°; C6-N7-C9-Cl10 81°,0.036
3,C1-O2-C3-O4 0°; O2-C3-C5-C6 -179°; C5-C6-N7-C8 -155°; C6-N7-C9-Cl10 -77°,0.038
4,C1-O2-C3-O4 0°; O2-C3-C5-C6 0°; C5-C6-N7-C8 -155°; C6-N7-C9-Cl10 -77°,0.083

### COC(=O)/C=C\N(C)CCl

conformer,shape,energy above the lowest (eV)
1,C1-O2-C3-O4 0°; O2-C3-C5-C6 169°; C5-C6-N7-C8 -170°; C6-N7-C9-Cl10 -75°,0.000
2,C1-O2-C3-O4 0°; O2-C3-C5-C6 -167°; C5-C6-N7-C8 27°; C6-N7-C9-Cl10 -82°,0.010
3,C1-O2-C3-O4 1°; O2-C3-C5-C6 -166°; C5-C6-N7-C8 6°; C6-N7-C9-Cl10 89°,0.045

### C=C[C@H](O/C=C\c1ccc([N+](=O)[O-])cc1)C(C)=O

conformer,shape,energy above the lowest (eV)
1,C1-C2-C3-O4 6°; C2-C3-O4-C5 79°; C3-O4-C5-C6 -170°; C5-C6-C7-C8 178°; C9-C10-N11-O12 0°,0.000
2,C1-C2-C3-O4 0°; C2-C3-O4-C5 163°; C3-O4-C5-C6 162°; C5-C6-C7-C8 -179°; C9-C10-N11-O12 0°,0.003
3,C1-C2-C3-O4 -139°; C2-C3-O4-C5 169°; C3-O4-C5-C6 159°; C5-C6-C7-C8 -171°; C9-C10-N11-O12 179°,0.056
4,C1-C2-C3-O4 -136°; C2-C3-O4-C5 170°; C3-O4-C5-C6 167°; C5-C6-C7-C8 -175°; C9-C10-N11-O12 -1°,0.056

### O[C@H](CBr)C1CC1

conformer,shape,energy above the lowest (eV)
1,H8-O1-C2-C3 -54°; O1-C2-C3-Br4 62°; O1-C2-C5-C6 -84°,0.000
2,H8-O1-C2-C3 59°; O1-C2-C3-Br4 -63°; O1-C2-C5-C6 -80°,0.025
3,H8-O1-C2-C3 160°; O1-C2-C3-Br4 170°; O1-C2-C5-C6 -78°,0.054
4,H8-O1-C2-C3 173°; O1-C2-C3-Br4 67°; O1-C2-C5-C6 -84°,0.077
5,H8-O1-C2-C3 -75°; O1-C2-C3-Br4 173°; O1-C2-C5-C6 34°,0.088

### NC(=O)CNC(=O)NCF

conformer,shape,energy above the lowest (eV)
1,H11-N1-C2-O3 -5°; N1-C2-C4-N5 -69°; C2-C4-N5-C6 82°; C4-N5-C6-O7 0°; N5-C6-N8-C9 -5°; hydrogen bond N1-H···O7 2.02 Å,0.000
2,H11-N1-C2-O3 172°; N1-C2-C4-N5 73°; C2-C4-N5-C6 -80°; C4-N5-C6-O7 -4°; N5-C6-N8-C9 169°; hydrogen bond N1-H···O7 2.06 Å,0.003
3,H11-N1-C2-O3 159°; N1-C2-C4-N5 150°; C2-C4-N5-C6 -72°; C4-N5-C6-O7 -8°; N5-C6-N8-C9 3°,0.082
4,H11-N1-C2-O3 4°; N1-C2-C4-N5 -9°; C2-C4-N5-C6 -89°; C4-N5-C6-O7 -159°; N5-C6-N8-C9 168°,0.109
5,H11-N1-C2-O3 -172°; N1-C2-C4-N5 -105°; C2-C4-N5-C6 -88°; C4-N5-C6-O7 -154°; N5-C6-N8-C9 172°; hydrogen bond N8-H···O3 1.93 Å,0.133